Distorted molecules: calculated positions (pm) and forces (nN, ±0.014); atoms in the order of the SMILES, hydrogens last

C=C(C)CO/C=C\C(N)=O

Energy above the relaxed shape: 690 zJ

atom x y z Fx Fy Fz
C1 178.7 17.9 239.0 7.582 -14.857 -17.637
C2 146.8 20.6 91.3 8.669 -2.495 14.922
C3 219.6 -73.9 5.5 -6.450 -1.255 -5.423
C4 75.8 134.5 57.3 0.373 1.016 -11.835
O5 -34.6 89.5 -24.3 -2.233 0.581 -3.471
C6 -133.6 18.7 35.2 7.493 3.285 5.021
C7 -225.8 -50.9 -18.9 -5.353 -1.922 -5.306
C8 -270.0 -66.5 -163.3 13.501 7.156 0.023
N9 -170.7 -4.2 -253.7 -4.879 -2.682 -2.165
O10 -351.2 -131.9 -209.7 -8.292 -5.389 -2.134
H11 263.0 -75.9 265.7 -4.378 4.838 -0.672
H12 151.9 76.4 305.3 -4.673 8.964 9.888
H13 120.3 -125.4 -40.7 3.615 0.820 0.391
H14 266.1 -27.2 -83.6 -0.172 -0.197 1.003
H15 276.2 -157.7 40.5 0.583 0.305 1.488
H16 131.8 203.7 -24.0 -1.710 -1.918 3.600
H17 35.8 180.3 134.8 -2.114 4.264 5.764
H18 -106.6 17.0 143.4 -1.913 -0.579 -0.817
H19 -294.8 -97.2 42.5 -1.694 -1.515 2.392
H20 -96.0 49.4 -223.3 2.008 1.712 1.436
H21 -186.0 -8.4 -358.3 0.032 -0.129 3.530

CN(Cc1cccs1)C(=O)CCC#N

Energy above the relaxed shape: 247 zJ

atom x y z Fx Fy Fz
C1 141.5 -92.0 -86.8 -0.061 -0.002 0.047
N2 36.7 -100.7 13.2 0.018 -0.066 -0.073
C3 -90.6 -156.3 -31.5 0.001 0.080 0.216
C4 -165.3 -63.8 -122.6 0.719 -0.649 1.649
C5 -185.8 -78.0 -257.2 3.755 -5.011 4.660
C6 -252.6 29.0 -293.4 -4.383 -0.239 -21.060
C7 -290.0 125.3 -221.4 -1.737 6.108 7.625
S8 -234.3 83.0 -64.9 0.410 0.075 2.120
C9 35.0 -25.8 126.7 -0.039 0.030 0.106
O10 -65.0 -15.6 196.4 0.069 -0.029 -0.025
C11 164.0 44.1 165.6 -0.011 -0.008 0.048
C12 146.2 115.5 299.2 -0.008 -0.031 -0.019
C13 268.7 185.6 337.4 0.008 0.001 -0.004
N14 366.9 240.0 365.1 -0.003 -0.003 -0.001
H15 237.8 -74.3 -40.3 0.016 0.016 -0.002
H16 146.8 -186.8 -140.0 0.007 -0.010 -0.006
H17 121.4 -12.9 -159.4 0.011 0.004 -0.010
H18 -69.9 -248.8 -85.3 0.001 0.003 -0.011
H19 -148.8 -179.3 57.4 0.022 -0.024 -0.007
H20 -150.6 -163.6 -312.8 -0.298 0.410 -0.318
H21 -284.3 37.7 -418.6 1.414 -0.401 5.550
H22 -344.0 217.1 -236.4 0.078 -0.305 -0.450
H23 245.6 -28.0 172.0 -0.004 0.002 -0.003
H24 191.5 115.9 88.2 0.011 0.031 -0.032
H25 120.1 44.1 377.0 -0.003 0.012 0.001
H26 64.2 186.8 293.2 0.006 0.002 -0.001

CS/C=C/C=C\C=C/OC(F)(F)F

Energy above the relaxed shape: 308 zJ

atom x y z Fx Fy Fz
C1 290.3 -435.2 139.7 -8.961 -8.863 -3.009
S2 187.3 -381.7 0.0 0.208 3.674 1.679
C3 183.5 -201.4 51.1 -0.963 -5.545 -1.828
C4 86.2 -120.2 15.9 -1.686 2.024 -1.997
C5 94.0 22.9 42.1 -0.321 -2.979 0.529
C6 2.5 111.3 10.2 -3.953 4.352 -2.440
C7 -123.4 100.3 -69.8 8.613 -12.448 2.710
C8 -213.5 179.5 -102.1 -1.884 8.216 0.432
O9 -199.7 313.9 -67.3 5.005 -0.961 2.196
C10 -285.2 401.2 -98.8 -5.990 3.779 -2.472
F11 -307.8 409.2 -234.3 0.657 0.044 1.445
F12 -254.8 528.7 -58.3 -0.198 -3.664 -0.405
F13 -407.9 366.4 -47.9 0.934 1.230 -0.139
H14 298.4 -546.9 117.6 1.018 2.215 0.154
H15 374.1 -389.0 140.2 8.951 4.609 0.377
H16 236.5 -440.8 229.7 -1.006 1.230 1.985
H17 265.3 -175.9 111.2 1.674 0.893 1.134
H18 1.9 -150.8 -49.8 1.241 -0.240 1.135
H19 173.3 61.0 100.7 1.503 0.075 0.644
H20 22.8 213.5 34.0 0.364 0.855 0.690
H21 -137.7 -8.4 -104.4 -0.322 2.928 0.528
H22 -292.4 162.0 -160.1 -4.882 -1.419 -3.345

C#C[C@H]1CC[C@@H]1c1ccc(F)cc1

Energy above the relaxed shape: 75 zJ

atom x y z Fx Fy Fz
C1 -167.7 251.2 234.7 0.712 -1.694 -0.221
C2 -124.2 140.7 208.1 -0.638 1.781 0.039
C3 -74.1 10.5 165.9 -3.178 1.231 1.191
C4 -159.7 -112.9 206.6 -0.438 0.833 -4.808
C5 -118.6 -173.9 65.4 0.864 1.609 2.274
C6 -89.6 -27.9 20.1 3.845 -2.743 -0.400
C7 27.2 -5.3 -74.0 -0.775 -0.421 1.120
C8 101.7 111.1 -62.6 2.325 0.162 -2.312
C9 210.4 140.5 -148.5 -1.438 -1.208 1.250
C10 240.3 43.8 -242.6 1.466 0.836 -1.701
F11 343.6 66.5 -329.9 -0.710 0.024 0.910
C12 170.3 -72.0 -260.2 -3.252 -1.901 2.584
C13 60.2 -100.2 -168.4 3.600 2.175 -3.034
H14 -203.3 346.6 263.6 -0.122 0.200 0.015
H15 24.8 2.6 199.8 2.435 -0.720 0.499
H16 -134.5 -167.1 291.0 0.774 -1.451 2.671
H17 -265.9 -90.0 202.1 0.045 0.289 0.484
H18 -190.6 -228.3 10.5 -1.187 -0.999 -0.732
H19 -27.4 -232.0 79.3 0.074 0.090 -0.482
H20 -173.9 13.3 -23.3 -3.028 1.455 -0.915
H21 77.8 180.5 12.0 -0.621 1.478 1.548
H22 271.0 229.4 -139.0 -0.184 -0.027 -0.012
H23 197.7 -143.1 -337.0 0.050 0.196 0.059
H24 3.7 -188.8 -181.0 -0.619 -1.194 -0.030